Geometry (computed, gas phase, Å, at the energy minimum)

30
C12H15NOS
H -2.3660 0.0494 -0.1483
C 1.9446 1.4898 -0.0213
C 0.0128 2.6662 1.5909
N 0.4494 -1.4988 0.2186
H 2.4412 -1.0492 0.5821
H 2.7040 1.0329 -0.6439
H -0.7355 3.1234 2.2230
H 1.2650 -2.3433 -1.5219
H -0.2752 0.6937 2.4047
C 1.4578 -0.7807 0.9718
H -2.5667 1.2271 -1.4535
H -2.5462 -2.4604 -0.1521
H 0.7199 -0.6676 -1.6919
C 0.7123 3.4409 0.6684
C 1.6794 2.8520 -0.1372
O -0.9328 -1.9430 1.9897
H 2.2287 3.4497 -0.8510
C 0.4948 -1.6266 -1.2219
C -1.4878 -2.6690 -0.2847
C -0.6667 -2.0071 0.8033
C 1.2441 0.7086 0.8942
S -1.9419 -0.8422 -2.3631
H -1.3439 -3.7477 -0.2052
C 0.2751 1.3068 1.7023
C -0.9167 -2.1225 -1.5979
H -0.8602 -2.8902 -2.3664
H 1.3810 -1.1243 2.0020
C -1.9396 0.4215 -1.0783
H -0.9397 0.8116 -0.8967
H 0.5087 4.4990 0.5842

Structure: CS[C@@H]1CC(=O)N(Cc2ccccc2)C1